Calculated geometry (gas phase, Å, at the energy minimum)

**CSc1cocc1SC, C6H8OS2**

Rotational constants (GHz): 1.277, 1.212, 0.742

17
CSc1cocc1SC
C -0.51 0.75 -2.44
S 0.78 1.23 -1.27
C -0.06 0.97 0.24
C -0.44 1.93 1.12
O -1.03 1.39 2.21
C -1.03 0.04 2.03
C -0.45 -0.29 0.85
S -0.28 -1.90 0.20
C 1.51 -2.10 0.30
H -0.08 0.85 -3.43
H -1.37 1.41 -2.35
H -0.80 -0.28 -2.27
H -0.35 3.00 1.10
H -1.47 -0.55 2.81
H 2.00 -1.33 -0.29
H 1.74 -3.08 -0.12
H 1.84 -2.05 1.33

**Cc1cocc1C(C)C, C8H12O**

Rotational constants (GHz): 2.492, 1.310, 1.055

21
Cc1cocc1C(C)C
C -1.17 0.37 1.74
C -1.31 -0.27 0.40
C -2.43 -0.88 -0.07
O -2.26 -1.34 -1.33
C -0.99 -1.01 -1.68
C -0.35 -0.36 -0.67
C 1.08 0.11 -0.72
C 1.96 -0.69 0.23
C 1.21 1.61 -0.45
H -0.30 -0.01 2.28
H -2.05 0.18 2.35
H -1.06 1.45 1.66
H -3.40 -1.06 0.38
H -0.67 -1.31 -2.66
H 1.43 -0.08 -1.74
H 1.91 -1.76 0.00
H 3.00 -0.37 0.15
H 1.65 -0.56 1.27
H 0.91 1.85 0.57
H 2.24 1.93 -0.58
H 0.58 2.19 -1.13